Torsional profiles, computed (gas phase, the rest relaxed at each angle, atoms numbered as in the SMILES, hydrogens last, ±0.1 kcal/mol)

N#CCc1ccc(CC#N)[nH]1

{"c6_c7_c8_c9_angle_degrees": 0, "relative_energy_kcal_per_mol": 0.5}
{"c6_c7_c8_c9_angle_degrees": 30, "relative_energy_kcal_per_mol": 0.9}
{"c6_c7_c8_c9_angle_degrees": 60, "relative_energy_kcal_per_mol": 1.5}
{"c6_c7_c8_c9_angle_degrees": 90, "relative_energy_kcal_per_mol": 0.8}
{"c6_c7_c8_c9_angle_degrees": 120, "relative_energy_kcal_per_mol": 0.1}
{"c6_c7_c8_c9_angle_degrees": 150, "relative_energy_kcal_per_mol": 0.0}
{"c6_c7_c8_c9_angle_degrees": 180, "relative_energy_kcal_per_mol": 0.3}
{"c6_c7_c8_c9_angle_degrees": 210, "relative_energy_kcal_per_mol": 0.0}
{"c6_c7_c8_c9_angle_degrees": 240, "relative_energy_kcal_per_mol": 0.1}
{"c6_c7_c8_c9_angle_degrees": 270, "relative_energy_kcal_per_mol": 0.8}
{"c6_c7_c8_c9_angle_degrees": 300, "relative_energy_kcal_per_mol": 1.5}
{"c6_c7_c8_c9_angle_degrees": 330, "relative_energy_kcal_per_mol": 0.9}

COC(=O)/C=C/F

{"c1_o2_c3_o4_angle_degrees": 0, "relative_energy_kcal_per_mol": 0.0}
{"c1_o2_c3_o4_angle_degrees": 30, "relative_energy_kcal_per_mol": 3.0}
{"c1_o2_c3_o4_angle_degrees": 60, "relative_energy_kcal_per_mol": 9.3}
{"c1_o2_c3_o4_angle_degrees": 90, "relative_energy_kcal_per_mol": 13.1}
{"c1_o2_c3_o4_angle_degrees": 120, "relative_energy_kcal_per_mol": 12.0}
{"c1_o2_c3_o4_angle_degrees": 150, "relative_energy_kcal_per_mol": 9.4}
{"c1_o2_c3_o4_angle_degrees": 180, "relative_energy_kcal_per_mol": 8.2}
{"c1_o2_c3_o4_angle_degrees": 210, "relative_energy_kcal_per_mol": 9.4}
{"c1_o2_c3_o4_angle_degrees": 240, "relative_energy_kcal_per_mol": 12.0}
{"c1_o2_c3_o4_angle_degrees": 270, "relative_energy_kcal_per_mol": 13.1}
{"c1_o2_c3_o4_angle_degrees": 300, "relative_energy_kcal_per_mol": 9.3}
{"c1_o2_c3_o4_angle_degrees": 330, "relative_energy_kcal_per_mol": 3.0}

C#CCc1cc[nH]n1

{"c2_c3_c4_c5_angle_degrees": 0, "relative_energy_kcal_per_mol": 0.0}
{"c2_c3_c4_c5_angle_degrees": 30, "relative_energy_kcal_per_mol": 0.0}
{"c2_c3_c4_c5_angle_degrees": 60, "relative_energy_kcal_per_mol": 0.2}
{"c2_c3_c4_c5_angle_degrees": 90, "relative_energy_kcal_per_mol": 0.9}
{"c2_c3_c4_c5_angle_degrees": 120, "relative_energy_kcal_per_mol": 1.6}
{"c2_c3_c4_c5_angle_degrees": 150, "relative_energy_kcal_per_mol": 1.9}
{"c2_c3_c4_c5_angle_degrees": 180, "relative_energy_kcal_per_mol": 1.9}
{"c2_c3_c4_c5_angle_degrees": 210, "relative_energy_kcal_per_mol": 1.9}
{"c2_c3_c4_c5_angle_degrees": 240, "relative_energy_kcal_per_mol": 1.6}
{"c2_c3_c4_c5_angle_degrees": 270, "relative_energy_kcal_per_mol": 0.9}
{"c2_c3_c4_c5_angle_degrees": 300, "relative_energy_kcal_per_mol": 0.2}
{"c2_c3_c4_c5_angle_degrees": 330, "relative_energy_kcal_per_mol": 0.0}